## Geometry of CC(C)(C)[C@H](Br)S(=O)(=O)c1cc(C=O)nnn1, C9H12BrN3O3S (computed, gas phase, Å, at the energy minimum)

Rotational constants (GHz): 0.648, 0.223, 0.208

29
CC(C)(C)[C@H](Br)S(=O)(=O)c1cc(C=O)nnn1
C 3.03 0.92 2.67
H -2.24 -0.42 -3.68
H -1.82 -2.31 -0.50
H -3.67 -0.12 -1.83
H -3.14 -0.16 -0.15
H -2.50 -2.33 -2.13
H -1.30 1.01 -3.22
N 3.19 2.16 2.20
H -0.31 1.19 -1.00
S -0.42 -0.10 0.93
C 1.09 0.72 1.44
H -0.76 -2.48 -1.90
C -1.38 -0.08 -3.11
O -1.50 0.68 1.45
O -0.27 -1.47 1.30
C -0.37 0.11 -0.86
H 4.88 1.19 3.82
C -1.57 -0.47 -1.64
O 4.08 -0.65 4.10
H 1.85 -0.90 2.66
C 1.97 0.11 2.30
Br 1.35 -0.58 -1.44
H -0.49 -0.53 -3.54
N 1.25 1.96 0.98
C -1.66 -1.99 -1.53
N 2.30 2.67 1.36
H -2.80 1.26 -1.14
C 4.09 0.45 3.61
C -2.87 0.17 -1.15